**Tautomeric equilibria (calculated, gas phase, 298.15 K, ±0.03 eV)**

tautomer A,tautomer B,ΔH (A to B) (eV),ΔG (A to B) (eV)
O=C(O)CCC1CC1,OC(O)=CCC1CC1,1.122,1.129
CC(=O)Oc1ccccc1C(F)(F)F,C=C(O)Oc1ccccc1C(F)(F)F,1.095,1.112
CC(C)(C#N)CC(N)=O,CC(C)(C#N)CC(=N)O,0.553,0.560
CC(C)(C#N)CC(N)=O,CC(C)(C#N)C=C(N)O,0.987,0.991
CC(=O)Oc1cccc(N)c1N(C)C,C=C(O)Oc1cccc(N)c1N(C)C,1.045,1.071
C=Cc1cccc(S(C)(=O)=O)c1C(C)=O,C=Cc1cccc(S(C)(=O)=O)c1C(=C)O,0.486,0.520
CC(=O)CC(=O)OCF,CC(O)=CC(=O)OCF,-0.137,-0.076
CC(=O)CC(=O)OCF,C=C(O)CC(=O)OCF,0.431,0.487
CC(=O)CC(=O)OCF,C=C(O)C=C(O)OCF,1.212,1.265
Nc1ccc(C(C(=O)O)C(=O)O)cc1,Nc1ccc(C(C(=O)O)=C(O)O)cc1,0.215,0.238
COC(=O)C(C)CS,COC(O)=C(C)CS,1.130,1.111
Oc1nc(Cc2ccccc2)cs1,O=c1[nH]c(Cc2ccccc2)cs1,-0.379,-0.383
C[Si](C)(C)CC(=O)CC(O)C(F)(F)F,C[Si](C)(C)C=C(O)CC(O)C(F)(F)F,0.599,0.598
C[Si](C)(C)CC(=O)CC(O)C(F)(F)F,C[Si](C)(C)CC(O)=CC(O)C(F)(F)F,0.518,0.514
COc1ccc(C2CCC(=O)N2)cc1,COc1ccc(C2CCC(O)=N2)cc1,0.528,0.529
COc1ccc(C2CCC(=O)N2)cc1,COc1ccc(C2CC=C(O)N2)cc1,1.173,1.167